**Electron affinities of radicals, computed (gas phase, 298.15 K, ±2 kJ/mol)**

radical	anion	electron affinity (kJ/mol)
C=CC=CC=C[CH]C(C)=O	C=CC=CC=C[CH-]C(C)=O	189.9
[CH2]C(=O)CC=CC=CC=C	C=CC=CC=CCC([CH2-])=O	203.0
CC([CH]C=O)CCC=O	CC([CH-]C=O)CCC=O	204.2
CC(C)C(C)(C)C[S]	CC(C)C(C)(C)C[S-]	204.6
CC(C[CH]C=O)CC=O	CC(CC=O)C[CH-]C=O	214.3
C=CCS(=O)(=O)N[CH]S(C)(=O)=O	C=CCS(=O)(=O)N[CH-]S(C)(=O)=O	228.3
[CH2]C(=O)c1ccc(C=O)nn1	[CH2-]C(=O)c1ccc(C=O)nn1	247.8
C=C[CH]S(=O)(=O)NCS(C)(=O)=O	C=C[CH-]S(=O)(=O)NCS(C)(=O)=O	248.0
[CH2]C(=O)Oc1cc(CC)nc(C(=O)O)c1	[CH2-]C(=O)Oc1cc(CC)nc(C(=O)O)c1	270.5
[CH2]S(=O)(=O)CNS(=O)(=O)CC=C	C=CCS(=O)(=O)NCS([CH2-])(=O)=O	286.3
C#CC(O)=CC(=O)[CH]S(C)=O	C#CC(O)=CC(=O)[CH-]S(C)=O	314.3
O=C(O)[C]1CC(C(F)(F)F)CCC1=O	O=C(O)[C-]1CC(C(F)(F)F)CCC1=O	323.7
C#CC([O])=CC(=O)CS(C)=O	C#CC([O-])=CC(=O)CS(C)=O	328.0
CN(C)c1ncccc1C([O])=O	CN(C)c1ncccc1C(=O)[O-]	332.9
CCc1cc(OC(C)=O)cc(C([O])=O)n1	CCc1cc(OC(C)=O)cc(C(=O)[O-])n1	350.1
C=CCS(=O)(=O)[N]CS(C)(=O)=O	C=CCS(=O)(=O)[N-]CS(C)(=O)=O	373.0
[O]C(=O)C1CC(C(F)(F)F)CCC1=O	O=C([O-])C1CC(C(F)(F)F)CCC1=O	403.1
[C]#CC(O)=CC(=O)CS(C)=O	[C-]#CC(O)=CC(=O)CS(C)=O	408.2
Cc1ccc(COP(=O)(O)OP([O])(=O)O)cc1	Cc1ccc(COP(=O)(O)OP(=O)([O-])O)cc1	518.9
Cc1ccc(COP([O])(=O)OP(=O)(O)O)cc1	Cc1ccc(COP(=O)([O-])OP(=O)(O)O)cc1	521.5